Computed geometry (gas phase, Å, at the energy minimum)

**CC/C=C/[C@H]1C[C@@H]1CF, C8H13F**

22
CC/C=C/[C@H]1C[C@@H]1CF
C -1.9067 -1.8016 2.2814
C -0.7912 -2.2989 1.3651
C -0.5209 -1.3439 0.2455
C 0.6400 -0.7172 0.0496
C 0.9127 0.2665 -1.0239
C -0.1873 1.0414 -1.6837
C 0.7489 1.7431 -0.7419
C 1.7605 2.6828 -1.2983
F 1.1824 3.9185 -1.5754
H -2.1079 -2.5142 3.0800
H -1.6351 -0.8487 2.7341
H -2.8309 -1.6538 1.7227
H -1.0762 -3.2694 0.9516
H 0.1233 -2.4540 1.9391
H -1.3471 -1.1469 -0.4313
H 1.4659 -0.9271 0.7236
H 1.7589 0.0242 -1.6567
H -1.1982 0.8783 -1.3450
H -0.0884 1.2633 -2.7360
H 0.3535 1.9969 0.2321
H 2.5763 2.8636 -0.5987
H 2.1678 2.2972 -2.2340

Rotational constants (GHz): 4.480, 0.554, 0.538

**CC/C=C\[C@H]1C[C@H]1CF, C8H13F**

22
CC/C=C\[C@H]1C[C@H]1CF
C -2.1535 1.8979 0.4530
C -1.6143 0.5806 1.0035
C -1.5791 -0.4821 -0.0494
C -0.5417 -1.2794 -0.3206
C 0.7458 -1.2694 0.4270
C 1.9871 -1.7940 -0.2340
C 1.8632 -0.3225 0.0465
C 1.6883 0.6117 -1.0991
F 1.0311 1.7669 -0.6780
H -2.2022 2.6578 1.2312
H -3.1581 1.7642 0.0506
H -1.5117 2.2670 -0.3448
H -0.6151 0.7300 1.4114
H -2.2531 0.2470 1.8266
H -2.4803 -0.5974 -0.6436
H -0.6404 -2.0047 -1.1206
H 0.6667 -1.4544 1.4901
H 1.8868 -2.1092 -1.2640
H 2.6910 -2.3658 0.3497
H 2.4574 0.0686 0.8609
H 2.6478 0.9253 -1.5098
H 1.0844 0.1618 -1.8865

Rotational constants (GHz): 2.212, 1.211, 0.888